Conformers of C[Si](C)(CS(N)(=O)=O)[C@H](C[C@H]1CCSO1)Cn1cnnn1, computed (gas phase, atoms numbered as in the SMILES, hydrogens last, ±0.004 eV)

{"conformer": "1", "shape": "C1-Si2-C4-S5 31°; Si2-C4-S5-N6 176°; C4-S5-N6-H30 -117°; C1-Si2-C9-C10 73°; Si2-C9-C10-C11 178°", "relative_energy_ev": 0.000}
{"conformer": "2", "shape": "C1-Si2-C4-S5 164°; Si2-C4-S5-N6 166°; C4-S5-N6-H30 -113°; C1-Si2-C9-C10 -60°; Si2-C9-C10-C11 172°", "relative_energy_ev": 0.019}
{"conformer": "3", "shape": "C1-Si2-C4-S5 148°; Si2-C4-S5-N6 163°; C4-S5-N6-H30 148°; C1-Si2-C9-C10 -71°; Si2-C9-C10-C11 144°", "relative_energy_ev": 0.020}
{"conformer": "4", "shape": "C1-Si2-C4-S5 -168°; Si2-C4-S5-N6 -173°; C4-S5-N6-H30 116°; C1-Si2-C9-C10 -23°; Si2-C9-C10-C11 -63°", "relative_energy_ev": 0.021}
{"conformer": "5", "shape": "C1-Si2-C4-S5 84°; Si2-C4-S5-N6 -169°; C4-S5-N6-H30 -118°; C1-Si2-C9-C10 -40°; Si2-C9-C10-C11 -56°", "relative_energy_ev": 0.034}